## Bond strengths, computed (isolated molecules, 298.15 K, ±1.9 kJ/mol)

### C#Cc1cc(NN)ns1

| bond | radicals formed | bond dissociation enthalpy (kJ/mol) |
| --- | --- | --- |
| C-C | [C]#C + NNc1c[c]sn1 | 596 |
| C-H | [C]#Cc1cc(NN)ns1 + hydrogen atom ([H]) | 549 |
| C-H | C#Cc1[c]c(NN)ns1 + hydrogen atom ([H]) | 491 |
| C-N | C#Cc1c[c]ns1 + [NH]N | 363 |
| N-H | C#Cc1cc(N[NH])ns1 + hydrogen atom ([H]) | 343 |
| N-H | C#Cc1cc([N]N)ns1 + hydrogen atom ([H]) | 311 |
| N-N | C#Cc1cc([NH])ns1 + amino radical ([NH2]) | 239 |

### C#Cc1cc(OC)co1

| bond | radicals formed | bond dissociation enthalpy (kJ/mol) |
| --- | --- | --- |
| C-C | [C]#C + COc1c[c]oc1 | 611 |
| C-H | [C]#Cc1cc(OC)co1 + hydrogen atom ([H]) | 519 |
| C-H | C#Cc1[c]c(OC)co1 + hydrogen atom ([H]) | 509 |
| C-H | C#Cc1cc(OC)[c]o1 + hydrogen atom ([H]) | 505 |
| C-O | C#Cc1c[c]co1 + methoxy radical (C[O]) | 440 |
| C-H | C#Cc1cc(O[CH2])co1 + hydrogen atom ([H]) | 412 |
| C-O | C#Cc1cc([O])co1 + methyl radical ([CH3]) | 254 |

### C#Cc1cccn1C

| bond | radicals formed | bond dissociation enthalpy (kJ/mol) |
| --- | --- | --- |
| C-C | [C]#C + Cn1[c]ccc1 | 622 |
| C-H | [C]#Cc1cccn1C + hydrogen atom ([H]) | 502 |
| C-H | C#Cc1[c]ccn1C + hydrogen atom ([H]) | 501 |
| C-H | C#Cc1cc[c]n1C + hydrogen atom ([H]) | 501 |
| C-H | C#Cc1c[c]cn1C + hydrogen atom ([H]) | 500 |
| C-H | C#Cc1cccn1[CH2] + hydrogen atom ([H]) | 392 |
| C-N | C#CC1=CC=C[N]1 + methyl radical ([CH3]) | 325 |

### C#Cc1ccnnc1

| bond | radicals formed | bond dissociation enthalpy (kJ/mol) |
| --- | --- | --- |
| C-C | [C]#C + [c]1ccnnc1 | 575 |
| C-H | [C]#Cc1ccnnc1 + hydrogen atom ([H]) | 561 |
| C-H | C#Cc1[c]cnnc1 + hydrogen atom ([H]) | 472 |
| C-H | C#Cc1[c]nncc1 + hydrogen atom ([H]) | 459 |
| C-H | C#Cc1c[c]nnc1 + hydrogen atom ([H]) | 456 |

### C#Cc1ccnnn1

| bond | radicals formed | bond dissociation enthalpy (kJ/mol) |
| --- | --- | --- |
| C-H | [C]#Cc1ccnnn1 + hydrogen atom ([H]) | 562 |
| C-C | [C]#C + [c]1ccnnn1 | 553 |
| C-H | C#Cc1[c]cnnn1 + hydrogen atom ([H]) | 469 |
| C-H | C#Cc1c[c]nnn1 + hydrogen atom ([H]) | 451 |

### C#Cc1ccsn1

| bond | radicals formed | bond dissociation enthalpy (kJ/mol) |
| --- | --- | --- |
| C-C | [C]#C + [c]1ccsn1 | 571 |
| C-H | [C]#Cc1ccsn1 + hydrogen atom ([H]) | 553 |
| C-H | C#Cc1[c]csn1 + hydrogen atom ([H]) | 491 |
| C-H | C#Cc1c[c]sn1 + hydrogen atom ([H]) | 490 |

### C#Cc1cn[nH]c1

| bond | radicals formed | bond dissociation enthalpy (kJ/mol) |
| --- | --- | --- |
| C-C | [C]#C + [c]1cn[nH]c1 | 617 |
| C-H | [C]#Cc1cn[nH]c1 + hydrogen atom ([H]) | 539 |
| C-H | C#Cc1[c][nH]nc1 + hydrogen atom ([H]) | 505 |
| C-H | C#Cc1[c]n[nH]c1 + hydrogen atom ([H]) | 496 |
| N-H | C#CC1=C[N]N=C1 + hydrogen atom ([H]) | 437 |

### C#Cc1cncnn1

| bond | radicals formed | bond dissociation enthalpy (kJ/mol) |
| --- | --- | --- |
| C-H | [C]#Cc1cncnn1 + hydrogen atom ([H]) | 561 |
| C-C | [C]#C + [c]1cncnn1 | 560 |
| C-H | C#Cc1cn[c]nn1 + hydrogen atom ([H]) | 464 |
| C-H | C#Cc1[c]ncnn1 + hydrogen atom ([H]) | 444 |